**Conformers, computed (gas phase, atoms numbered as in the SMILES, hydrogens last, ±0.1 kcal/mol)**

O=C(O)c1cccc([N+](=O)[O-])n1:

| conformer | shape | ΔE (kcal/mol) |
| --- | --- | --- |
| 1 | O1-C2-O3-H13 180°; O1-C2-C4-C5 0°; C7-C8-N9-O10 179°; hydrogen bond O3-H···N12 2.03 Å | 0.00 |
| 2 | O1-C2-O3-H13 0°; O1-C2-C4-C5 1°; C7-C8-N9-O10 0° | 2.91 |
| 3 | O1-C2-O3-H13 0°; O1-C2-C4-C5 178°; C7-C8-N9-O10 179° | 4.51 |

16
O=C(O)c1cccc([N+](=O)[O-])n1 conformer 1, 0.00 kcal/mol
O 1.844 -2.301 1.778
C 1.386 -1.979 0.717
O 1.545 -2.691 -0.397
C 0.576 -0.723 0.541
C 0.335 0.120 1.618
C -0.417 1.265 1.396
C -0.899 1.525 0.118
C -0.587 0.603 -0.866
N -1.077 0.832 -2.250
O -0.772 0.021 -3.101
O -1.759 1.833 -2.421
N 0.124 -0.489 -0.691
H 1.083 -2.224 -1.112
H 0.736 -0.137 2.587
H -0.629 1.950 2.204
H -1.489 2.394 -0.119

16
O=C(O)c1cccc([N+](=O)[O-])n1 conformer 2, 2.91 kcal/mol
O -0.872 2.378 -2.148
C -1.237 1.441 -1.483
O -2.493 0.994 -1.448
C -0.307 0.661 -0.607
C 1.029 1.046 -0.557
C 1.895 0.322 0.251
C 1.400 -0.753 0.975
C 0.048 -1.027 0.833
N -0.525 -2.173 1.592
O 0.257 -2.791 2.304
O -1.705 -2.414 1.457
N -0.802 -0.368 0.082
H -2.998 1.563 -2.044
H 1.356 1.891 -1.143
H 2.939 0.589 0.317
H 2.015 -1.359 1.620

16
O=C(O)c1cccc([N+](=O)[O-])n1 conformer 3, 4.51 kcal/mol
O 0.052 -3.154 -0.117
C 0.579 -2.225 -0.656
O 1.504 -2.354 -1.631
C 0.312 -0.782 -0.345
C 0.992 0.243 -0.997
C 0.700 1.558 -0.652
C -0.255 1.803 0.323
C -0.858 0.688 0.890
N -1.893 0.904 1.942
O -2.429 -0.069 2.423
O -2.120 2.072 2.238
N -0.610 -0.563 0.595
H 1.619 -3.303 -1.766
H 1.728 0.009 -1.750
H 1.208 2.378 -1.136
H -0.530 2.795 0.640

CC(=O)NC1=C[C@H]1C(F)(F)F:

| conformer | shape | ΔE (kcal/mol) |
| --- | --- | --- |
| 1 | C1-C2-N4-C5 0°; C2-N4-C5-C6 -1°; C6-C7-C8-F9 28° | 0.00 |
| 2 | C1-C2-N4-C5 179°; C2-N4-C5-C6 -1°; C6-C7-C8-F9 -92° | 0.76 |
| 3 | C1-C2-N4-C5 1°; C2-N4-C5-C6 178°; C6-C7-C8-F9 -74° | 0.87 |

17
CC(=O)NC1=C[C@H]1C(F)(F)F conformer 1, 0.00 kcal/mol
C 0.429 1.712 1.900
C 1.233 1.778 0.635
O 2.008 2.662 0.358
N 1.041 0.725 -0.255
C 0.208 -0.329 -0.064
C -0.652 -1.016 0.623
C -0.228 -1.591 -0.701
C -1.152 -1.547 -1.887
F -1.999 -0.518 -1.836
F -0.458 -1.436 -3.033
F -1.880 -2.666 -1.982
H 0.675 2.575 2.507
H 0.653 0.795 2.444
H -0.635 1.707 1.668
H 1.565 0.779 -1.113
H -1.249 -1.182 1.496
H 0.442 -2.447 -0.757

17
CC(=O)NC1=C[C@H]1C(F)(F)F conformer 2, 0.76 kcal/mol
C -1.293 -1.765 2.317
C -0.497 -1.589 1.052
O -0.138 -2.503 0.349
N -0.165 -0.276 0.752
C 0.565 0.041 -0.354
C 1.210 -0.286 -1.425
C 1.183 1.180 -1.068
C 0.317 2.139 -1.834
F 0.979 2.691 -2.859
F -0.090 3.154 -1.048
F -0.779 1.560 -2.327
H -1.994 -2.581 2.174
H -0.611 -2.038 3.120
H -1.830 -0.864 2.606
H -0.503 0.472 1.330
H 1.583 -1.016 -2.112
H 2.064 1.681 -0.672

17
CC(=O)NC1=C[C@H]1C(F)(F)F conformer 3, 0.87 kcal/mol
C -1.867 -0.747 0.225
C -1.939 0.357 -0.788
O -2.975 0.794 -1.235
N -0.739 0.906 -1.224
C 0.526 0.560 -0.868
C 1.808 0.718 -0.990
C 1.354 -0.373 -0.065
C 1.494 -0.186 1.423
F 2.769 -0.312 1.813
F 0.792 -1.109 2.101
F 1.070 1.014 1.828
H -1.475 -0.371 1.168
H -1.213 -1.550 -0.108
H -2.872 -1.124 0.374
H -0.851 1.654 -1.891
H 2.667 1.189 -1.422
H 1.450 -1.421 -0.340

CC/C=N/CC(C)(C)C:

| conformer | shape | ΔE (kcal/mol) |
| --- | --- | --- |
| 1 | C1-C2-C3-N4 -1°; C3-N4-C5-C6 -125°; N4-C5-C6-C7 -62° | 0.00 |
| 2 | C1-C2-C3-N4 117°; C3-N4-C5-C6 123°; N4-C5-C6-C7 180° | 0.35 |
| 3 | C1-C2-C3-N4 -123°; C3-N4-C5-C6 120°; N4-C5-C6-C7 -61° | 0.47 |

CC/C=N\CC(C)(C)C:

| conformer | shape | ΔE (kcal/mol) |
| --- | --- | --- |
| 1 | C1-C2-C3-N4 176°; C3-N4-C5-C6 178°; N4-C5-C6-C7 -180° | 0.00 |
| 2 | C1-C2-C3-N4 -103°; C3-N4-C5-C6 174°; N4-C5-C6-C7 61° | 0.43 |
| 3 | C1-C2-C3-N4 129°; C3-N4-C5-C6 -111°; N4-C5-C6-C7 -177° | 0.66 |
| 4 | C1-C2-C3-N4 -89°; C3-N4-C5-C6 -120°; N4-C5-C6-C7 -58° | 0.70 |